**Tautomers, calculated (isolated molecules, 298.15 K, ±0.018 eV)**

| tautomer A | tautomer B | ΔH (A to B) (eV) | ΔG (A to B) (eV) |
| --- | --- | --- | --- |
| N=c1cnc(CN)c[nH]1 | NCc1cnc(N)cn1 | -0.569 | -0.577 |
| NCc1c[nH]c(=S)cn1 | NCc1cnc(S)cn1 | -0.091 | -0.115 |
| N=C1C=NC(=CO)C=N1 | Nc1cnc(C=O)cn1 | -0.889 | -0.906 |
| N=C1C=NC(C=O)C=N1 | Nc1cnc(C=O)cn1 | -1.350 | -1.327 |
| N=c1cnc(C=O)c[nH]1 | Nc1cnc(C=O)cn1 | -0.548 | -0.555 |
| N=c1cnc(CO)c[nH]1 | Nc1cnc(CO)cn1 | -0.625 | -0.622 |
| N=c1cnc(F)c[nH]1 | Nc1cnc(F)cn1 | -0.783 | -0.779 |
| N=c1cnc(S)c[nH]1 | Nc1cnc(S)cn1 | -0.679 | -0.680 |
| N=C1C=NC(=S)CN1 | Nc1cnc(S)cn1 | -1.141 | -1.150 |
| Nc1c[nH]c(=S)cn1 | Nc1cnc(S)cn1 | -0.266 | -0.286 |
| NC1=NCC(=S)N=C1 | Nc1cnc(S)cn1 | -1.000 | -1.010 |